Enthalpies of isomers, calculated (isolated molecules, 298.15 K):

C9H15NO (±2 kJ/mol)

isomer: ΔH relative to the lowest isomer listed (kJ/mol)
- C#CCCN(C)/C=C/COC: 211
- C=CCCN(C)/C=C/[C@@H]1CO1: 165
- CN(/C=C/C1CC1)C[C@@H]1CO1: 193
- CN(/C=C/[C@@H]1CO1)CC1CC1: 187
- C=CO[C@@H](/C=C\N)C1CCC1: 105
- C=CC/C=C/N(C)C[C@@H]1CO1: 170
- CC#CCN(C)/C=C/COC: 199
- C=C(C)CN(C)/C=C/C(C)=O: 0
- C=C/C=C/N(C)CCC(C)=O: 22
- CC(=O)CN(C)/C=C/C1CC1: 71
- C=C(C)/C=C/N(C)CC(C)=O: 17
- C=C[C@@H](CC(C)=O)N/C=C\C: 16

C12H13NO (±1 kJ/mol)

- C=C(C)[C@@H]1NC(=O)[C@@H]1c1ccccc1: 0
- C=C(C)[C@@H]1NC(=O)[C@H]1c1ccccc1: 0